# Computed geometry and vibrations of C[S@@](=O)/C=C/C=C/C=C/CCl, C8H11ClOS (isolated molecules, Å, at the energy minimum)

Harmonic vibrations (cm^-1): 29, 39, 65, 70, 133, 142, 178, 197, 226, 263, 280, 310, 346, 395, 415, 455, 532, 569, 692, 720, 765, 782, 837, 892, 922, 950, 951, 974, 990, 1028, 1097, 1118, 1147, 1162, 1172, 1218, 1266, 1288, 1306, 1325, 1329, 1331, 1366, 1453, 1472, 1491, 1621, 1672, 1695, 3043, 3089, 3143, 3146, 3150, 3151, 3155, 3159, 3160, 3169, 3172
Zero-point energy: 107.5 kcal/mol
Entropy at 298.15 K (vibrations below 60 cm^-1 counted as 60): 483.6 J/(mol K)
Rotational constants (GHz): 3.801, 0.166, 0.164

22
C[S@@](=O)/C=C/C=C/C=C/CCl
H -4.4581 -1.1199 1.9218
C 1.5449 1.1342 -1.7126
H 3.0955 3.4466 -2.0960
H 1.8246 -0.5323 -0.5040
S 3.2168 1.0655 -2.2914
C -3.8526 -1.9320 2.3125
H -1.7635 -2.6070 2.1901
C -2.0319 -0.9147 0.9670
H -3.9096 -1.9404 3.3973
H 3.5930 2.6521 -0.5625
H -2.7387 -0.1783 0.5975
C -0.6707 -0.8186 0.4898
C 1.1082 0.2039 -0.8547
O 3.9214 0.0424 -1.4872
C -0.2531 0.1259 -0.3755
Cl -4.6286 -3.4641 1.7785
H 0.0390 -1.5551 0.8515
H -0.9604 0.8637 -0.7400
C 3.7104 2.6704 -1.6436
C -2.4535 -1.8551 1.8253
H 4.7532 2.8130 -1.9158
H 0.9139 1.8998 -2.1480